## Calculated bond lengths and angles (gas phase, atoms numbered as in the SMILES, hydrogens last)

### O=S(=O)(c1ccc(OCO)nc1)[C@H]1CCC[C@@H]2CCOC[C@@H]21

bond,length (Å)
O1=S2,1.435
S2=O3,1.437
S2-C4,1.760
C4:C5,1.399
C5:C6,1.374
C6:C7,1.404
C7-O8,1.338
O8-C9,1.436
C9-O10,1.379
C7:N11,1.327
N11:C12,1.341
S2-C13,1.801
C13-C14,1.532
C14-C15,1.523
C15-C16,1.521
C16-C17,1.524
C17-C18,1.530
C18-C19,1.518
C19-O20,1.415
O20-C21,1.416
C21-C22,1.530
C12:C4,1.382
C22-C13,1.541
C22-C17,1.542
C5-H23,1.081
C6-H24,1.079
C9-H25,1.090
C9-H26,1.083
O10-H27,0.964
C12-H28,1.082
C13-H29,1.093
C14-H30,1.094
C14-H31,1.090
C15-H32,1.092
C15-H33,1.091
C16-H34,1.094
C16-H35,1.092
C17-H36,1.096
C18-H37,1.093
C18-H38,1.091
C19-H39,1.098
C19-H40,1.088
C21-H41,1.084
C21-H42,1.098
C22-H43,1.095

angle,value (degrees)
O1-S2-O3,120.4
O1-S2-C4,106.7
O1-S2-C13,109.2
O3-S2-C4,107.3
O3-S2-C13,107.6
C4-S2-C13,104.5
S2-C4-C5,121.0
S2-C4-C12,119.7
C5-C4-C12,119.3
C4-C5-C6,118.5
C5-C6-C7,118.0
C6-C7-O8,116.7
C6-C7-N11,124.0
O8-C7-N11,119.3

### C1CC[C@H]2SCS[C@H]3NCC[C@]23SC1

bond,length (Å)
C1-C2,1.529
C2-C3,1.533
C3-C4,1.529
C4-S5,1.820
S5-C6,1.800
C6-S7,1.808
S7-C8,1.797
C8-N9,1.451
N9-C10,1.480
C10-C11,1.545
C11-C12,1.533
C12-S13,1.823
S13-C14,1.809
C14-C1,1.537
C12-C4,1.531
C12-C8,1.549
C1-H15,1.091
C1-H16,1.092
C2-H17,1.091
C2-H18,1.091
C3-H19,1.092
C3-H20,1.094
C4-H21,1.097
C6-H22,1.090
C6-H23,1.088
C8-H24,1.097
N9-H25,1.013
C10-H26,1.088
C10-H27,1.089
C11-H28,1.086
C11-H29,1.093
C14-H30,1.090
C14-H31,1.091

angle,value (degrees)
C2-C1-C14,116.8
C1-C2-C3,113.9
C2-C3-C4,117.8
C3-C4-S5,107.5
C3-C4-C12,116.1
S5-C4-C12,112.6
C4-S5-C6,100.0
S5-C6-S7,116.0
C6-S7-C8,95.1
S7-C8-N9,111.8
S7-C8-C12,115.7
N9-C8-C12,106.7
C8-N9-C10,104.8
N9-C10-C11,107.2

### C1CC[C@H]2SCS[C@@H]3NCC[C@]23SC1

bond,length (Å)
C1-C2,1.523
C2-C3,1.532
C3-C4,1.536
C4-S5,1.823
S5-C6,1.800
C6-S7,1.816
S7-C8,1.793
C8-N9,1.460
N9-C10,1.466
C10-C11,1.531
C11-C12,1.544
C12-S13,1.819
S13-C14,1.810
C14-C1,1.524
C12-C4,1.544
C12-C8,1.575
C1-H15,1.093
C1-H16,1.092
C2-H17,1.095
C2-H18,1.091
C3-H19,1.090
C3-H20,1.091
C4-H21,1.094
C6-H22,1.089
C6-H23,1.088
C8-H24,1.095
N9-H25,1.015
C10-H26,1.087
C10-H27,1.091
C11-H28,1.092
C11-H29,1.089
C14-H30,1.092
C14-H31,1.090

angle,value (degrees)
C2-C1-C14,115.2
C1-C2-C3,116.2
C2-C3-C4,112.9
C3-C4-S5,112.7
C3-C4-C12,118.3
S5-C4-C12,108.9
C4-S5-C6,100.5
S5-C6-S7,115.5
C6-S7-C8,103.7
S7-C8-N9,115.5
S7-C8-C12,117.0
N9-C8-C12,108.0
C8-N9-C10,102.7
N9-C10-C11,105.5

### CCC(=O)[C@]1(C(F)(F)F)C[C@H]1OC(F)(F)F

bond,length (Å)
C1-C2,1.517
C2-C3,1.507
C3=O4,1.213
C3-C5,1.510
C5-C6,1.501
C6-F7,1.344
C6-F8,1.337
C6-F9,1.332
C5-C10,1.520
C10-C11,1.469
C11-O12,1.401
O12-C13,1.349
C13-F14,1.316
C13-F15,1.333
C13-F16,1.335
C11-C5,1.526
C1-H17,1.088
C1-H18,1.088
C1-H19,1.087
C2-H20,1.091
C2-H21,1.093
C10-H22,1.079
C10-H23,1.078
C11-H24,1.081

angle,value (degrees)
C1-C2-C3,112.4
C2-C3-O4,122.1
C2-C3-C5,120.1
O4-C3-C5,117.8
C3-C5-C6,119.3
C3-C5-C10,115.5
C3-C5-C11,112.2
C6-C5-C10,116.6
C6-C5-C11,120.7
C10-C5-C11,57.7
C5-C6-F7,110.3
C5-C6-F8,112.5
C5-C6-F9,112.8
F7-C6-F8,106.9

### CCC(=O)[C@]1(C(F)(F)F)C[C@@H]1OC(F)(F)F

bond,length (Å)
C1-C2,1.517
C2-C3,1.508
C3=O4,1.209
C3-C5,1.518
C5-C6,1.499
C6-F7,1.339
C6-F8,1.337
C6-F9,1.340
C5-C10,1.514
C10-C11,1.473
C11-O12,1.402
O12-C13,1.346
C13-F14,1.315
C13-F15,1.338
C13-F16,1.335
C11-C5,1.523
C1-H17,1.088
C1-H18,1.088
C1-H19,1.087
C2-H20,1.092
C2-H21,1.091
C10-H22,1.080
C10-H23,1.078
C11-H24,1.080

angle,value (degrees)
C1-C2-C3,112.2
C2-C3-O4,122.2
C2-C3-C5,118.9
O4-C3-C5,118.9
C3-C5-C6,118.9
C3-C5-C10,115.7
C3-C5-C11,117.6
C6-C5-C10,117.3
C6-C5-C11,115.0
C10-C5-C11,58.0
C5-C6-F7,111.5
C5-C6-F8,112.7
C5-C6-F9,111.4
F7-C6-F8,107.2

### O=S(=O)(c1cccc(OC(F)(F)F)c1)c1nnc2c(n1)CC2

bond,length (Å)
O1=S2,1.429
S2=O3,1.430
S2-C4,1.759
C4:C5,1.389
C5:C6,1.389
C6:C7,1.391
C7:C8,1.386
C8-O9,1.397
O9-C10,1.350
C10-F11,1.333
C10-F12,1.318
C10-F13,1.332
C8:C14,1.383
S2-C15,1.800
C15:N16,1.318
N16:N17,1.366
N17:C18,1.305
C18:C19,1.401
C19:N20,1.304
C19-C21,1.513
C21-C22,1.583
C14:C4,1.389
N20:C15,1.360
C22-C18,1.515
C5-H23,1.080
C6-H24,1.080
C7-H25,1.080
C14-H26,1.080
C21-H27,1.087
C21-H28,1.087
C22-H29,1.087
C22-H30,1.087

angle,value (degrees)
O1-S2-O3,121.4
O1-S2-C4,108.6
O1-S2-C15,106.5
O3-S2-C4,108.7
O3-S2-C15,106.4
C4-S2-C15,103.8
S2-C4-C5,119.5
S2-C4-C14,118.4
C5-C4-C14,122.1
C4-C5-C6,118.9
C5-C6-C7,120.2
C6-C7-C8,119.3
C7-C8-O9,118.8
C7-C8-C14,121.9